## Conformers of COC(=O)/C=N/OC(=O)C[N+](=O)[O-], computed (gas phase, atoms numbered as in the SMILES, hydrogens last, from a machine-learned potential, ±0.4 kJ/mol)

| conformer | shape | ΔE (kJ/mol) |
| --- | --- | --- |
| 1 | C1-O2-C3-O4 1°; O2-C3-C5-N6 4°; C5-N6-O7-C8 -175°; N6-O7-C8-O9 -178°; O7-C8-C10-N11 64° | 0.0 |
| 2 | C1-O2-C3-O4 0°; O2-C3-C5-N6 0°; C5-N6-O7-C8 180°; N6-O7-C8-O9 -180°; O7-C8-C10-N11 -180° | 1.2 |
| 3 | C1-O2-C3-O4 0°; O2-C3-C5-N6 0°; C5-N6-O7-C8 180°; N6-O7-C8-O9 1°; O7-C8-C10-N11 10° | 5.4 |
| 4 | C1-O2-C3-O4 0°; O2-C3-C5-N6 5°; C5-N6-O7-C8 -178°; N6-O7-C8-O9 4°; O7-C8-C10-N11 31° | 5.7 |
| 5 | C1-O2-C3-O4 -1°; O2-C3-C5-N6 -4°; C5-N6-O7-C8 174°; N6-O7-C8-O9 -4°; O7-C8-C10-N11 175° | 5.8 |

19
COC(=O)/C=N/OC(=O)C[N+](=O)[O-] conformer 1, 0.0 kJ/mol
C -0.506 -3.260 0.780
O -0.286 -1.963 0.202
C 0.626 -1.944 -0.761
O 1.235 -2.899 -1.172
C 0.857 -0.584 -1.324
N 0.252 0.413 -0.816
O 0.625 1.585 -1.490
C 0.097 2.707 -0.915
O 0.311 3.764 -1.420
C -0.783 2.525 0.303
N -0.031 1.952 1.458
O -0.695 1.448 2.344
O 1.183 2.072 1.446
H -0.825 -3.961 0.014
H -1.281 -3.114 1.522
H 0.409 -3.620 1.242
H 1.557 -0.497 -2.145
H -1.119 3.509 0.614
H -1.625 1.867 0.118

19
COC(=O)/C=N/OC(=O)C[N+](=O)[O-] conformer 2, 1.2 kJ/mol
C -3.554 0.468 0.858
O -2.126 0.439 0.703
C -1.469 1.183 1.586
O -1.973 1.844 2.457
C 0.009 1.140 1.411
N 0.515 0.429 0.484
O 1.913 0.544 0.516
C 2.524 -0.204 -0.457
O 3.709 -0.191 -0.530
C 1.599 -0.992 -1.360
N 2.447 -1.732 -2.332
O 2.814 -2.847 -2.004
O 2.710 -1.163 -3.377
H -3.939 -0.177 0.079
H -3.830 0.097 1.842
H -3.921 1.483 0.740
H 0.607 1.728 2.098
H 0.942 -0.333 -1.917
H 1.022 -1.716 -0.795

19
COC(=O)/C=N/OC(=O)C[N+](=O)[O-] conformer 3, 5.4 kJ/mol
C -4.100 0.485 1.090
O -2.701 0.425 0.777
C -2.315 -0.721 0.232
O -3.031 -1.663 -0.000
C -0.861 -0.768 -0.091
N -0.125 0.237 0.170
O 1.193 -0.074 -0.237
C 2.058 0.945 -0.005
O 1.814 1.996 0.494
C 3.456 0.564 -0.453
N 3.492 -0.704 -1.231
O 3.246 -0.623 -2.423
O 3.751 -1.728 -0.620
H -4.359 -0.299 1.797
H -4.690 0.363 0.186
H -4.254 1.465 1.524
H -0.491 -1.680 -0.545
H 4.080 0.429 0.425
H 3.837 1.353 -1.091

19
COC(=O)/C=N/OC(=O)C[N+](=O)[O-] conformer 4, 5.7 kJ/mol
C -1.235 4.062 -0.359
O -0.909 2.674 -0.195
C 0.236 2.314 -0.759
O 0.981 3.045 -1.362
C 0.556 0.869 -0.586
N -0.293 0.100 -0.031
O 0.250 -1.203 0.003
C -0.609 -2.104 0.550
O -1.722 -1.902 0.912
C 0.043 -3.472 0.572
N 1.522 -3.384 0.733
O 1.923 -2.982 1.813
O 2.215 -3.716 -0.213
H -0.460 4.682 0.082
H -1.332 4.301 -1.414
H -2.178 4.195 0.156
H 1.515 0.532 -0.962
H -0.155 -3.990 -0.361
H -0.347 -4.021 1.422